## Conformers of CSc1cccc(NC(=O)CCN)c1, calculated (gas phase, atoms numbered as in the SMILES, hydrogens last, from a machine-learned potential, ±0.4 kJ/mol)

conformer: shape | relative energy (kJ/mol)
1: C1-S2-C3-C4 -178°; C6-C7-N8-C9 180°; C7-N8-C9-O10 0°; N8-C9-C11-C12 -37°; C9-C11-C12-N13 71°; hydrogen bond N8-H···N13 1.98 Å | 0.00
2: C1-S2-C3-C4 1°; C6-C7-N8-C9 -179°; C7-N8-C9-O10 -2°; N8-C9-C11-C12 -37°; C9-C11-C12-N13 71°; hydrogen bond N8-H···N13 1.99 Å | 4.08
3: C1-S2-C3-C4 56°; C6-C7-N8-C9 0°; C7-N8-C9-O10 0°; N8-C9-C11-C12 -38°; C9-C11-C12-N13 71°; hydrogen bond N8-H···N13 1.97 Å | 6.63
4: C1-S2-C3-C4 -54°; C6-C7-N8-C9 0°; C7-N8-C9-O10 -1°; N8-C9-C11-C12 -38°; C9-C11-C12-N13 71°; hydrogen bond N8-H···N13 1.97 Å | 6.70
5: C1-S2-C3-C4 180°; C6-C7-N8-C9 180°; C7-N8-C9-O10 0°; N8-C9-C11-C12 163°; C9-C11-C12-N13 -63° | 8.32